Deprotonation enthalpies (computed, gas phase, 298.15 K, machine-learned potential, ±0.6 kcal/mol):

**CNc1cccc(C(N)=O)c1**

ion formed              atom  deprotonation enthalpy (kcal/mol)
CNc1cccc(C([NH-])=O)c1  N     356.1
C[N-]c1cccc(C(N)=O)c1   N     358.7

**COCC(=O)C=CCCc1ccccc1**

ion formed                 atom  deprotonation enthalpy (kcal/mol)
CO[CH-]C(=O)C=CCCc1ccccc1  C     358.4

**CCOc1ncc2ccc(C)cc2c1B(O)O**

ion formed                    atom  deprotonation enthalpy (kcal/mol)
CCOc1ncc2ccc(C)cc2c1B([O-])O  O     356.1